## Computed reaction enthalpies from bond strengths (gas phase, 298.15 K, bond dissociation enthalpies in kcal/mol, machine-learned potential, ±0.5 kcal/mol)

CCCCC(=O)N=[N+]=[N-] + F → CCCF + CC(=O)N=[N+]=[N-]; broken C-C in CCCCC(=O)N=[N+]=[N-] 85.2, F-H in F 136.3; formed C-F in CCCF 113.3, C-H in CC(=O)N=[N+]=[N-] 97.6; ΔH 221.5 - 210.9 = 10.6 kcal/mol